## Bond strengths (computed, gas phase, 298.15 K, ±0.02 eV)

### Cc1cccnc1C#N

bond: radicals formed; bond dissociation enthalpy (eV)
C-C: [CH3] + N#Cc1[c]cccn1; 4.620
C-C: Cc1[c]nccc1 + [C]#N; 5.495
C-H: [CH2]c1cccnc1C#N + [H]; 3.913
C-H: Cc1[c]ccnc1C#N + [H]; 4.890
C-H: Cc1c[c]cnc1C#N + [H]; 4.924
C-H: Cc1cc[c]nc1C#N + [H]; 4.706

### Cc1cccnc1CO

C-C: [CH3] + OCc1[c]cccn1; 4.535
C-C: Cc1[c]nccc1 + [CH2]O; 4.245
C-O: [CH2]c1ncccc1C + [OH]; 3.693
C-H: [CH2]c1cccnc1CO + [H]; 3.916
C-H: Cc1[c]ccnc1CO + [H]; 4.867
C-H: Cc1c[c]cnc1CO + [H]; 4.935
C-H: Cc1cc[c]nc1CO + [H]; 4.714
C-H: Cc1cccnc1[CH]O + [H]; 3.452
O-H: Cc1cccnc1C[O] + [H]; 4.707

### Cc1cccnc1O

C-C: [CH3] + Oc1[c]cccn1; 4.604
C-O: Cc1[c]nccc1 + [OH]; 4.995
C-H: [CH2]c1cccnc1O + [H]; 3.891
C-H: Cc1[c]ccnc1O + [H]; 4.880
C-H: Cc1c[c]cnc1O + [H]; 4.963
C-H: Cc1cc[c]nc1O + [H]; 4.724
O-H: Cc1cccnc1[O] + [H]; 4.124

### Cc1ncccc1C=O

C-C: [CH3] + O=Cc1[c]nccc1; 4.293
C-C: Cc1[c]cccn1 + [CH]=O; 4.218
C-H: [CH2]c1ncccc1C=O + [H]; 3.968
C-H: Cc1n[c]ccc1C=O + [H]; 4.648
C-H: Cc1nc[c]cc1C=O + [H]; 4.937
C-H: Cc1ncc[c]c1C=O + [H]; 4.880
C-H: Cc1ncccc1[C]=O + [H]; 3.904

### Cc1ncccc1CN

C-C: [CH3] + NCc1[c]nccc1; 4.280
C-C: Cc1[c]cccn1 + [CH2]N; 4.115
C-N: [CH2]c1cccnc1C + [NH2]; 3.159
C-H: [CH2]c1ncccc1CN + [H]; 3.942
C-H: Cc1n[c]ccc1CN + [H]; 4.659
C-H: Cc1nc[c]cc1CN + [H]; 4.903
C-H: Cc1ncc[c]c1CN + [H]; 4.860
C-H: Cc1ncccc1[CH]N + [H]; 3.453
N-H: Cc1ncccc1C[NH] + [H]; 4.318

### Cc1ncccc1O

C-C: [CH3] + Oc1[c]nccc1; 4.291
C-O: Cc1[c]cccn1 + [OH]; 4.822
C-H: [CH2]c1ncccc1O + [H]; 3.940
C-H: Cc1n[c]ccc1O + [H]; 4.698
C-H: Cc1nc[c]cc1O + [H]; 4.907
C-H: Cc1ncc[c]c1O + [H]; 4.895
O-H: Cc1ncccc1[O] + [H]; 3.751

### Fc1cccnc1Br

C-F: [F] + Brc1[c]cccn1; 5.409
C-Br: Fc1[c]nccc1 + [Br]; 3.316
C-H: Fc1[c]ccnc1Br + [H]; 4.983
C-H: Fc1c[c]cnc1Br + [H]; 4.946
C-H: Fc1cc[c]nc1Br + [H]; 4.743

### Fc1cccnc1Cl

C-F: [F] + Clc1[c]cccn1; 5.406
C-Cl: Fc1[c]nccc1 + [Cl]; 3.970
C-H: Fc1[c]ccnc1Cl + [H]; 4.991
C-H: Fc1c[c]cnc1Cl + [H]; 4.951
C-H: Fc1cc[c]nc1Cl + [H]; 4.742